Conformers (calculated, gas phase, atoms numbered as in the SMILES, hydrogens last, machine-learned potential, ±0.004 eV):

CS(=O)(=O)[N@@]1C[C@H]1[C@@H]1CO1

conformer	shape	energy above the lowest (eV)
1	C1-S2-N5-C6 -150°; C6-C7-C8-C9 -135°	0.000
2	C1-S2-N5-C6 113°; C6-C7-C8-C9 -8°	0.032

CS(=O)(=O)[N@@]1C[C@H]1[C@H]1CO1

conformer	shape	energy above the lowest (eV)
1	C1-S2-N5-C6 108°; C6-C7-C8-C9 177°	0.000
2	C1-S2-N5-C6 -161°; C6-C7-C8-C9 175°	0.081
3	C1-S2-N5-C6 121°; C6-C7-C8-C9 -67°	0.097
4	C1-S2-N5-C6 -9°; C6-C7-C8-C9 -70°	0.182

N#C[C@@H]1[C@@H](C(=O)CCl)S[C@@H]1C(=O)c1cnnc(C(F)(F)F)c1

conformer	shape	energy above the lowest (eV)
1	C3-C4-C5-O6 5°; C4-C5-C7-Cl8 -32°; S9-C10-C11-O12 -90°; C10-C11-C13-C14 -7°; N16-C17-C18-F19 -180°	0.000
2	C3-C4-C5-O6 5°; C4-C5-C7-Cl8 -32°; S9-C10-C11-O12 -90°; C10-C11-C13-C14 172°; N16-C17-C18-F19 60°	0.009
3	C3-C4-C5-O6 2°; C4-C5-C7-Cl8 56°; S9-C10-C11-O12 14°; C10-C11-C13-C14 -16°; N16-C17-C18-F19 179°	0.026

N#C[C@@H]1[C@H](C(=O)CCl)S[C@H]1C(=O)c1cnnc(C(F)(F)F)c1

conformer	shape	energy above the lowest (eV)
1	C3-C4-C5-O6 -129°; C4-C5-C7-Cl8 25°; S9-C10-C11-O12 101°; C10-C11-C13-C14 -3°; N16-C17-C18-F19 179°	0.000
2	C3-C4-C5-O6 -16°; C4-C5-C7-Cl8 33°; S9-C10-C11-O12 107°; C10-C11-C13-C14 179°; N16-C17-C18-F19 57°	0.013
3	C3-C4-C5-O6 -14°; C4-C5-C7-Cl8 -58°; S9-C10-C11-O12 107°; C10-C11-C13-C14 -1°; N16-C17-C18-F19 -176°	0.038
4	C3-C4-C5-O6 -71°; C4-C5-C7-Cl8 61°; S9-C10-C11-O12 109°; C10-C11-C13-C14 -2°; N16-C17-C18-F19 61°	0.044
5	C3-C4-C5-O6 53°; C4-C5-C7-Cl8 -50°; S9-C10-C11-O12 100°; C10-C11-C13-C14 179°; N16-C17-C18-F19 -63°	0.044

N#C[C@H]1[C@@H](C(=O)CCl)S[C@H]1C(=O)c1cnnc(C(F)(F)F)c1

conformer	shape	energy above the lowest (eV)
1	C3-C4-C5-O6 125°; C4-C5-C7-Cl8 -40°; S9-C10-C11-O12 92°; C10-C11-C13-C14 -174°; N16-C17-C18-F19 -62°	0.000
2	C3-C4-C5-O6 128°; C4-C5-C7-Cl8 -25°; S9-C10-C11-O12 132°; C10-C11-C13-C14 166°; N16-C17-C18-F19 58°	0.026
3	C3-C4-C5-O6 -38°; C4-C5-C7-Cl8 44°; S9-C10-C11-O12 21°; C10-C11-C13-C14 165°; N16-C17-C18-F19 179°	0.030
4	C3-C4-C5-O6 128°; C4-C5-C7-Cl8 -25°; S9-C10-C11-O12 131°; C10-C11-C13-C14 -14°; N16-C17-C18-F19 -130°	0.050
5	C3-C4-C5-O6 -46°; C4-C5-C7-Cl8 49°; S9-C10-C11-O12 -13°; C10-C11-C13-C14 18°; N16-C17-C18-F19 -177°	0.062

CN(CC(F)F)c1snnc1C#C/N=N/c1ncno1

conformer	shape	energy above the lowest (eV)
1	C1-N2-C3-C4 92°; N2-C3-C4-F5 -57°; C1-N2-C7-S8 4°; N14-N15-C16-N17 -176°	0.000
2	C1-N2-C3-C4 -79°; N2-C3-C4-F5 -53°; C1-N2-C7-S8 -5°; N14-N15-C16-N17 2°	0.032
3	C1-N2-C3-C4 -85°; N2-C3-C4-F5 64°; C1-N2-C7-S8 177°; N14-N15-C16-N17 -1°	0.067
4	C1-N2-C3-C4 81°; N2-C3-C4-F5 57°; C1-N2-C7-S8 179°; N14-N15-C16-N17 178°	0.097
5	C1-N2-C3-C4 81°; N2-C3-C4-F5 -61°; C1-N2-C7-S8 178°; N14-N15-C16-N17 5°	0.102